Computed bonds broken and formed (isolated molecules, 298.15 K, bond dissociation enthalpies in kcal/mol, ±0.5 kcal/mol)

C=Cc1nc(Br)cs1 + N -> C=CN + Brc1cscn1; broken C-C in C=Cc1nc(Br)cs1 118.0, N-H in N 107.2; formed C-N in C=CN 102.1, C-H in Brc1cscn1 112.4; ΔH 225.2 - 214.5 = 10.7 kcal/mol